**Enthalpies of isomers of C5H11NO2S, calculated (isolated molecules, 298.15 K, machine-learned potential, ±0.018 eV)**

isomer	ΔH relative to the lowest isomer listed (eV)
COCN(C)C(=O)CS	0.000
CN(C)C(=O)C[S@](C)=O	0.189